Bonds broken and formed, computed (isolated molecules, 298.15 K, bond dissociation enthalpies in kJ/mol, ±2 kJ/mol):

CC1CCC(C=NO)C1 + chlorine (ClCl) -> CC1(Cl)CCC(C=NO)C1 + hydrogen chloride (Cl): ΔH -142 kJ/mol
  broken: C-H in CC1CCC(C=NO)C1 396, Cl-Cl in chlorine (ClCl) 242
  formed: C-Cl in CC1(Cl)CCC(C=NO)C1 349, H-Cl in hydrogen chloride (Cl) 431

CCC(O)C(=O)COC(C)=O + hydrogen chloride (Cl) -> chloroethane (CCCl) + CC(=O)OCC(=O)CO: ΔH 41 kJ/mol
  broken: C-C in CCC(O)C(=O)COC(C)=O 304, Cl-H in hydrogen chloride (Cl) 431
  formed: C-Cl in chloroethane (CCCl) 354, C-H in CC(=O)OCC(=O)CO 340

O=C(NCCc1ccccc1)c1cccc(Br)c1 + hydrogen peroxide (OO) -> phenol (Oc1ccccc1) + O=C(NCCO)c1cccc(Br)c1: ΔH -218 kJ/mol
  broken: C-C in O=C(NCCc1ccccc1)c1cccc(Br)c1 442, O-O in hydrogen peroxide (OO) 210
  formed: C-O in phenol (Oc1ccccc1) 466, C-O in O=C(NCCO)c1cccc(Br)c1 404